Calculated proton affinities (gas phase, 298.15 K, ±0.5 kcal/mol):

c1ccc(CCOCOCc2cccs2)cc1:

| ion formed | atom | proton affinity (kcal/mol) |
| --- | --- | --- |
| c1ccc(CC[OH+]COCc2cccs2)cc1 | O | 209.5 |
| c1ccc(CCOC[OH+]Cc2cccs2)cc1 | O | 208.4 |

BrCOCBr:

| ion formed | atom | proton affinity (kcal/mol) |
| --- | --- | --- |
| BrC[OH+]CBr | O | 171.0 |

BrCOCC1CC1:

| ion formed | atom | proton affinity (kcal/mol) |
| --- | --- | --- |
| BrC[OH+]CC1CC1 | O | 188.7 |

BrCOCCc1ccccc1:

| ion formed | atom | proton affinity (kcal/mol) |
| --- | --- | --- |
| BrC[OH+]CCc1ccccc1 | O | 191.5 |

C#CCCOCC:

| ion formed | atom | proton affinity (kcal/mol) |
| --- | --- | --- |
| C#CCC[OH+]CC | O | 199.9 |

C#CCCOCC(=O)O:

| ion formed | atom | proton affinity (kcal/mol) |
| --- | --- | --- |
| C#CCCOCC(O)=[OH+] | O | 201.7 |
| C#CCC[OH+]CC(=O)O | O | 197.5 |
| C#CCCOCC(=O)[OH2+] | O | 182.2 |

C#CCCOCC=O:

| ion formed | atom | proton affinity (kcal/mol) |
| --- | --- | --- |
| C#CCC[OH+]CC=O | O | 197.1 |
| C#CCCOCC=[OH+] | O | 195.6 |

C#CCCOCNC(C)=O:

| ion formed | atom | proton affinity (kcal/mol) |
| --- | --- | --- |
| C#CCCOCNC(C)=[OH+] | O | 217.2 |